Reaction enthalpies from bond strengths, computed (isolated molecules, 298.15 K, bond dissociation enthalpies in kJ/mol, from a machine-learned potential, ±2 kJ/mol):

C=CCN=CCC(N)=O + Br -> NC(=O)CC=NCBr + C=C
Broken: C-C in C=CCN=CCC(N)=O 372.1, Br-H in Br 364.7
Formed: C-Br in NC(=O)CC=NCBr 241.1, C-H in C=C 462.1
ΔH = 736.8 - 703.2 = 33.6 kJ/mol